## Effects of one substituent, computed (gas phase, 298.15 K, machine-learned potential, ±0.6 kcal/mol)

### Bond dissociation enthalpy

substituent,molecule,product,bond dissociation enthalpy (kcal/mol)
benzyl,CC(=O)NCC(=O)CCc1ccccc1,CC(=O)N[CH]C(=O)CCc1ccccc1 + [H],81.1
bromo,CC(=O)NCC(=O)CBr,CC(=O)N[CH]C(=O)CBr + [H],79.9
ethyl,CCCC(=O)CNC(C)=O,CCCC(=O)[CH]NC(C)=O + [H],81.5
methyl,CCC(=O)CNC(C)=O,CCC(=O)[CH]NC(C)=O + [H],81.8
acetyl,CC(=O)CC(=O)CNC(C)=O,CC(=O)CC(=O)[CH]NC(C)=O + [H],80.6
carboxy,CC(=O)NCC(=O)CC(=O)O,CC(=O)N[CH]C(=O)CC(=O)O + [H],80.7
fluoro,CC(=O)NCC(=O)CF,CC(=O)N[CH]C(=O)CF + [H],80.0
methylthio,CSCC(=O)CNC(C)=O,CSCC(=O)[CH]NC(C)=O + [H],81.0
acetoxy,CC(=O)NCC(=O)COC(C)=O,CC(=O)N[CH]C(=O)COC(C)=O + [H],80.9
cyclopropyl,CC(=O)NCC(=O)CC1CC1,CC(=O)N[CH]C(=O)CC1CC1 + [H],81.3
methylsulfonyl,CC(=O)NCC(=O)CS(C)(=O)=O,CC(=O)N[CH]C(=O)CS(C)(=O)=O + [H],82.3
amino,CC(=O)NCC(=O)CN,CC(=O)N[CH]C(=O)CN + [H],81.5
cyano,CC(=O)NCC(=O)CC#N,CC(=O)N[CH]C(=O)CC#N + [H],79.9
dimethylamino,CC(=O)NCC(=O)CN(C)C,CC(=O)N[CH]C(=O)CN(C)C + [H],80.7
mercapto,CC(=O)NCC(=O)CS,CC(=O)N[CH]C(=O)CS + [H],80.9
nitro,CC(=O)NCC(=O)C[N+](=O)[O-],CC(=O)N[CH]C(=O)C[N+](=O)[O-] + [H],81.2
methoxy,COCC(=O)CNC(C)=O,COCC(=O)[CH]NC(C)=O + [H],80.5
isopropyl,CC(=O)NCC(=O)CC(C)C,CC(=O)N[CH]C(=O)CC(C)C + [H],81.3
carbamoyl,CC(=O)NCC(=O)CC(N)=O,CC(=O)N[CH]C(=O)CC(N)=O + [H],79.2
vinyl,C=CCC(=O)CNC(C)=O,C=CCC(=O)[CH]NC(C)=O + [H],81.1
H,CC(=O)CNC(C)=O,CC(=O)[CH]NC(C)=O + [H],81.3
hydroxymethyl,CC(=O)NCC(=O)CCO,CC(=O)N[CH]C(=O)CCO + [H],80.7
acetamido,CC(=O)NCC(=O)CNC(C)=O,CC(=O)N[CH]C(=O)CNC(C)=O + [H],80.5
silyl,CC(=O)NCC(=O)C[SiH3],CC(=O)N[CH]C(=O)C[SiH3] + [H],81.6
tert-butyl,CC(=O)NCC(=O)CC(C)(C)C,CC(=O)N[CH]C(=O)CC(C)(C)C + [H],80.9
aminomethyl,CC(=O)NCC(=O)CCN,CC(=O)N[CH]C(=O)CCN + [H],81.5
formyl,CC(=O)NCC(=O)CC=O,CC(=O)N[CH]C(=O)CC=O + [H],80.3
phenyl,CC(=O)NCC(=O)Cc1ccccc1,CC(=O)N[CH]C(=O)Cc1ccccc1 + [H],81.4
methoxycarbonyl,COC(=O)CC(=O)CNC(C)=O,COC(=O)CC(=O)[CH]NC(C)=O + [H],81.2
hydroxy,CC(=O)NCC(=O)CO,CC(=O)N[CH]C(=O)CO + [H],80.7
chloro,CC(=O)NCC(=O)CCl,CC(=O)N[CH]C(=O)CCl + [H],79.7
ethynyl,C#CCC(=O)CNC(C)=O,C#CCC(=O)[CH]NC(C)=O + [H],80.3
trifluoromethyl,CC(=O)NCC(=O)CC(F)(F)F,CC(=O)N[CH]C(=O)CC(F)(F)F + [H],79.6

substituent,molecule,product,bond dissociation enthalpy (kcal/mol)
methyl,CCNC(=O)NCN,CCN[C]=O + [NH]CN,94.1
amino,NCNC(=O)NCN,[NH]CN + NCN[C]=O,94.9
ethyl,CCCNC(=O)NCN,CCCN[C]=O + [NH]CN,94.0
nitro,NCNC(=O)NC[N+](=O)[O-],[NH]CN + O=[C]NC[N+](=O)[O-],98.6
mercapto,NCNC(=O)NCS,[NH]CN + O=[C]NCS,95.8
benzyl,NCNC(=O)NCCc1ccccc1,[NH]CN + O=[C]NCCc1ccccc1,95.3
dimethylamino,CN(C)CNC(=O)NCN,CN(C)CN[C]=O + [NH]CN,95.9
tert-butyl,CC(C)(C)CNC(=O)NCN,CC(C)(C)CN[C]=O + [NH]CN,94.1
hydroxymethyl,NCNC(=O)NCCO,[NH]CN + O=[C]NCCO,95.7
aminomethyl,NCCNC(=O)NCN,NCCN[C]=O + [NH]CN,93.0
methylsulfonyl,CS(=O)(=O)CNC(=O)NCN,CS(=O)(=O)CN[C]=O + [NH]CN,97.6
carbamoyl,NCNC(=O)NCC(N)=O,[NH]CN + NC(=O)CN[C]=O,96.5
vinyl,C=CCNC(=O)NCN,C=CCN[C]=O + [NH]CN,94.3
methylthio,CSCNC(=O)NCN,CSCN[C]=O + [NH]CN,95.1
cyclopropyl,NCNC(=O)NCC1CC1,[NH]CN + O=[C]NCC1CC1,94.5
acetoxy,CC(=O)OCNC(=O)NCN,CC(=O)OCN[C]=O + [NH]CN,94.1
hydroxy,NCNC(=O)NCO,[NH]CN + O=[C]NCO,96.8
cyano,N#CCNC(=O)NCN,N#CCN[C]=O + [NH]CN,97.0
chloro,NCNC(=O)NCCl,[NH]CN + O=[C]NCCl,96.3
fluoro,NCNC(=O)NCF,[NH]CN + O=[C]NCF,95.9
ethynyl,C#CCNC(=O)NCN,C#CCN[C]=O + [NH]CN,94.8
carboxy,NCNC(=O)NCC(=O)O,[NH]CN + O=[C]NCC(=O)O,95.1
isopropyl,CC(C)CNC(=O)NCN,CC(C)CN[C]=O + [NH]CN,93.6
acetyl,CC(=O)CNC(=O)NCN,CC(=O)CN[C]=O + [NH]CN,93.9
H,CNC(=O)NCN,CN[C]=O + [NH]CN,94.3
formyl,NCNC(=O)NCC=O,[NH]CN + O=[C]NCC=O,93.8
bromo,NCNC(=O)NCBr,[NH]CN + O=[C]NCBr,97.4
acetamido,CC(=O)NCNC(=O)NCN,CC(=O)NCN[C]=O + [NH]CN,96.8
methoxycarbonyl,COC(=O)CNC(=O)NCN,COC(=O)CN[C]=O + [NH]CN,95.3
trifluoromethyl,NCNC(=O)NCC(F)(F)F,[NH]CN + O=[C]NCC(F)(F)F,96.5
methoxy,COCNC(=O)NCN,COCN[C]=O + [NH]CN,95.7
phenyl,NCNC(=O)NCc1ccccc1,[NH]CN + O=[C]NCc1ccccc1,95.0

### Condensation of the acid with methylamine with CN

substituent,molecule,product,reaction enthalpy (kcal/mol)
H,CC(C(=O)O)c1ccco1,CNC(=O)C(C)c1ccco1 + O,-8.4
methyl,CCC(C(=O)O)c1ccco1,CCC(C(=O)NC)c1ccco1 + O,-8.4
bromo,O=C(O)C(CBr)c1ccco1,CNC(=O)C(CBr)c1ccco1 + O,-9.0
hydroxy,O=C(O)C(CO)c1ccco1,CNC(=O)C(CO)c1ccco1 + O,-11.1
4-pyridyl,O=C(O)C(Cc1ccncc1)c1ccco1,CNC(=O)C(Cc1ccncc1)c1ccco1 + O,-8.8
nitro,O=C(O)C(C[N+](=O)[O-])c1ccco1,CNC(=O)C(C[N+](=O)[O-])c1ccco1 + O,-9.3